## Heats of reaction (calculated, gas phase, 298.15 K, from a machine-learned potential, ±0.02 eV)

| reaction | heat of reaction (eV) | Gibbs energy of reaction (eV) | log10 K |
| --- | --- | --- | --- |
| difluoromethyloxirane (FC(F)C1CO1) + water (O) → OCC(O)C(F)F | -1.074 | -0.604 | 10.2 |